Computed reaction thermochemistry (isolated molecules, 298.15 K, ±0.6 kcal/mol)

reaction: type | heat of reaction (kcal/mol) | Gibbs energy of reaction (kcal/mol)
- ethane, CC + O=C=CC[SiH3] = CC(=C=O)C[SiH3] + methane, C: reverse of the exchange of groups with methane | -3.0 | -2.3
- CC(=C=O)C([SiH3])Cl + hydrogen chloride, Cl = CC(=C=O)C[SiH3] + chlorine, ClCl: reverse of the chlorination of a saturated carbon | 28.4 | 27.7
- CC=C=O + CC[SiH3] = CC(=C=O)C[SiH3] + methane, C: reverse of the exchange of groups with methane | -3.2 | -1.3
- O=C=C(C[SiH3])CCl + hydrogen chloride, Cl = CC(=C=O)C[SiH3] + chlorine, ClCl: reverse of the chlorination of a saturated carbon | 28.5 | 27.9
- ethane, CC + CP(C)C=C=O = CC(=C=O)P(C)C + methane, C: reverse of the exchange of groups with methane | -1.9 | -1.4
- CC(=C=O)P(C)CCl + hydrogen chloride, Cl = CC(=C=O)P(C)C + chlorine, ClCl: reverse of the chlorination of a saturated carbon | 26.1 | 25.4
- CP(C)C(=C=O)CCl + hydrogen chloride, Cl = CC(=C=O)P(C)C + chlorine, ClCl: reverse of the chlorination of a saturated carbon | 28.9 | 28.2
- ethane, CC + O=C=C[N+](=O)[O-] = CC(=C=O)[N+](=O)[O-] + methane, C: reverse of the exchange of groups with methane | -6.7 | -6.1
- CC(N)=C=O + 2 water, O = CC(=C=O)[N+](=O)[O-] + 3 hydrogen, [H][H]: reverse of the reduction of the nitro group with hydrogen | 101.8 | 99.2
- O=C=C(CCl)[N+](=O)[O-] + hydrogen chloride, Cl = CC(=C=O)[N+](=O)[O-] + chlorine, ClCl: reverse of the chlorination of a saturated carbon | 24.7 | 24.3
- CC(=C=O)[Si](C)(C)CCl + hydrogen chloride, Cl = CC(=C=O)[Si](C)(C)C + chlorine, ClCl: reverse of the chlorination of a saturated carbon | 25.1 | 24.6
- C[Si](C)(C)C(=C=O)CCl + hydrogen chloride, Cl = CC(=C=O)[Si](C)(C)C + chlorine, ClCl: reverse of the chlorination of a saturated carbon | 28.5 | 27.5
- ethane, CC + C[Si](C)(C)C=C=O = CC(=C=O)[Si](C)(C)C + methane, C: reverse of the exchange of groups with methane | -1.3 | -0.8
- CC=C=O + 2-methylthiophene, Cc1cccs1 = CC(=C=O)c1cccs1 + methane, C: reverse of the exchange of groups with methane | -4.8 | -2.2
- O=C=C(CCl)c1cccs1 + hydrogen chloride, Cl = CC(=C=O)c1cccs1 + chlorine, ClCl: reverse of the chlorination of a saturated carbon | 27.0 | 26.4
- CC(=C=O)c1sccc1[N+](=O)[O-] + water, O = CC(=C=O)c1cccs1 + nitric acid, O[N+](=O)[O-]: reverse of the nitration of the aromatic ring with nitric acid | 26.4 | 24.9
- CC(=C=O)c1cc([N+](=O)[O-])cs1 + water, O = CC(=C=O)c1cccs1 + nitric acid, O[N+](=O)[O-]: reverse of the nitration of the aromatic ring with nitric acid | 29.2 | 27.8
- ethane, CC + O=C=Cc1cccs1 = CC(=C=O)c1cccs1 + methane, C: reverse of the exchange of groups with methane | -3.8 | -2.9
- CC(=C=O)c1sccc1Cl + hydrogen chloride, Cl = CC(=C=O)c1cccs1 + chlorine, ClCl: reverse of the chlorination of the aromatic ring | 28.4 | 27.7
- CC(=C=O)c1ccc(Cl)s1 + hydrogen chloride, Cl = CC(=C=O)c1cccs1 + chlorine, ClCl: reverse of the chlorination of the aromatic ring | 25.2 | 24.8
- CC(=O)C(=C=O)C=O + hydrogen, [H][H] = CC(=O)C(=C=O)CO: reverse of the loss of hydrogen from the alcohol | -15.9 | -7.1
- O=C=C(CO)C(=O)CCl + hydrogen chloride, Cl = CC(=O)C(=C=O)CO + chlorine, ClCl: reverse of the chlorination of a saturated carbon | 24.7 | 23.4
- CC(O)(C#N)C(=C=O)CO = CC(=O)C(=C=O)CO + hydrogen cyanide, C#N: reverse of the addition of hydrogen cyanide to the carbonyl group | 2.8 | -9.1
- CC(=O)C(C)=C=O + methanol, CO = CC(=O)C(=C=O)CO + methane, C: reverse of the exchange of groups with methane | -7.3 | -4.6
- CC(O)C(=C=O)CO = CC(=O)C(=C=O)CO + hydrogen, [H][H]: reverse of the hydrogenation of the C=O bond | 6.6 | -2.5
- CC(O)(O)C(=C=O)CO = CC(=O)C(=C=O)CO + water, O: reverse of the hydration of the carbonyl group | -2.3 | -14.5
- COC(C)(O)C(=C=O)CO = CC(=O)C(=C=O)CO + methanol, CO: reverse of the addition of methanol to the carbonyl group | 1.2 | -12.7
- CC(=O)C=C=O + ethanol, CCO = CC(=O)C(=C=O)CO + methane, C: reverse of the exchange of groups with methane | -6.0 | -3.7
- COC(C)(O)CC(F)=C=O = CC(=O)CC(F)=C=O + methanol, CO: reverse of the addition of methanol to the carbonyl group | 10.1 | -3.6
- CC(=O)C(Cl)C(F)=C=O + hydrogen chloride, Cl = CC(=O)CC(F)=C=O + chlorine, ClCl: reverse of the chlorination of a saturated carbon | 25.7 | 25.0
- CC(O)(C#N)CC(F)=C=O = CC(=O)CC(F)=C=O + hydrogen cyanide, C#N: reverse of the addition of hydrogen cyanide to the carbonyl group | 10.5 | -1.1
- CC(O)(O)CC(F)=C=O = CC(=O)CC(F)=C=O + water, O: reverse of the hydration of the carbonyl group | 6.6 | -5.6
- CC(O)CC(F)=C=O = CC(=O)CC(F)=C=O + hydrogen, [H][H]: reverse of the hydrogenation of the C=O bond | 16.2 | 7.1
- O=C=C(F)CC(=O)CCl + hydrogen chloride, Cl = CC(=O)CC(F)=C=O + chlorine, ClCl: reverse of the chlorination of a saturated carbon | 23.9 | 23.5
- CN=C(C)CC(F)=C=O + water, O = CC(=O)CC(F)=C=O + methylamine, CN: reverse of the imine formation with methylamine | 0.4 | -0.4
- ethane, CC + O=C=C(F)CC=O = CC(=O)CC(F)=C=O + methane, C: reverse of the exchange of groups with methane | -10.5 | -9.5
- CC(=O)C(Cl)CC=C=O + hydrogen chloride, Cl = CC(=O)CCC=C=O + chlorine, ClCl: reverse of the chlorination of a saturated carbon | 28.1 | 27.5
- CC(O)CCC=C=O = CC(=O)CCC=C=O + hydrogen, [H][H]: reverse of the hydrogenation of the C=O bond | 12.7 | 3.9
- CC(=O)CC(Cl)C=C=O + hydrogen chloride, Cl = CC(=O)CCC=C=O + chlorine, ClCl: reverse of the chlorination of a saturated carbon | 29.0 | 28.4
- CC(O)(C#N)CCC=C=O = CC(=O)CCC=C=O + hydrogen cyanide, C#N: reverse of the addition of hydrogen cyanide to the carbonyl group | 9.7 | -1.9
- ethane, CC + O=C=CCCC=O = CC(=O)CCC=C=O + methane, C: reverse of the exchange of groups with methane | -10.2 | -9.7
- CN=C(C)CCC=C=O + water, O = CC(=O)CCC=C=O + methylamine, CN: reverse of the imine formation with methylamine | 0.1 | -1.0
- CC(CCC=C=O)=NO + water, O = CC(=O)CCC=C=O + hydroxylamine, NO: reverse of the oxime formation | 10.0 | 8.4
- CC(O)(O)CCC=C=O = CC(=O)CCC=C=O + water, O: reverse of the hydration of the carbonyl group | 4.0 | -7.9
- CC(=O)NC(=C=O)CCl + hydrogen chloride, Cl = CC(=O)NC(C)=C=O + chlorine, ClCl: reverse of the chlorination of a saturated carbon | 29.0 | 28.5
- CC(=C=O)NC(=O)CCl + hydrogen chloride, Cl = CC(=O)NC(C)=C=O + chlorine, ClCl: reverse of the chlorination of a saturated carbon | 26.6 | 25.6
- ethane, CC + CC(=O)NC=C=O = CC(=O)NC(C)=C=O + methane, C: reverse of the exchange of groups with methane | -4.3 | -3.8
- ethane, CC + CC(=C=O)NC=O = CC(=O)NC(C)=C=O + methane, C: reverse of the exchange of groups with methane | -9.5 | -9.1
- acetic acid, CC(=O)O + CC(N)=C=O = CC(=O)NC(C)=C=O + water, O: reverse of the hydrolysis of the C(=O)-N bond | -5.4 | -3.4
- O=C=C(S)CNC(=O)CCl + hydrogen chloride, Cl = CC(=O)NCC(S)=C=O + chlorine, ClCl: reverse of the chlorination of a saturated carbon | 25.4 | 24.2
- CC(S)=C=O + N-methylacetamide, CNC(C)=O = CC(=O)NCC(S)=C=O + methane, C: reverse of the exchange of groups with methane | -5.4 | -2.2
- CCNC(C)=O + O=C=CS = CC(=O)NCC(S)=C=O + methane, C: reverse of the exchange of groups with methane | -4.8 | -2.4
- acetic acid, CC(=O)O + NCC(S)=C=O = CC(=O)NCC(S)=C=O + water, O: reverse of the hydrolysis of the C(=O)-N bond | -5.4 | -4.1
- CC(=O)NC(Cl)C(S)=C=O + hydrogen chloride, Cl = CC(=O)NCC(S)=C=O + chlorine, ClCl: reverse of the chlorination of a saturated carbon | 26.4 | 25.8
- CC(=O)OC(=C=O)C(O)Cl + hydrogen chloride, Cl = CC(=O)OC(=C=O)CO + chlorine, ClCl: reverse of the chlorination of a saturated carbon | 31.7 | 30.6
- CC(=O)OC=C=O + ethanol, CCO = CC(=O)OC(=C=O)CO + methane, C: reverse of the exchange of groups with methane | -4.0 | -2.1
- acetic acid, CC(=O)O + O=C=C(O)CO = CC(=O)OC(=C=O)CO + water, O: reverse of the hydrolysis of the C(=O)-O bond | -2.2 | -0.4
- O=C=C(CO)OC(=O)CCl + hydrogen chloride, Cl = CC(=O)OC(=C=O)CO + chlorine, ClCl: reverse of the chlorination of a saturated carbon | 21.5 | 20.5
- CC(=O)OC(C)=C=O + methanol, CO = CC(=O)OC(=C=O)CO + methane, C: reverse of the exchange of groups with methane | -7.2 | -4.6
- CC(=O)OC(=C=O)C=O + hydrogen, [H][H] = CC(=O)OC(=C=O)CO: reverse of the loss of hydrogen from the alcohol | -14.1 | -5.4
- CC(=O)OC(=C=O)CCl + hydrogen chloride, Cl = CC(=O)OC(C)=C=O + chlorine, ClCl: reverse of the chlorination of a saturated carbon | 30.2 | 29.2
- acetic acid, CC(=O)O + CC(O)=C=O = CC(=O)OC(C)=C=O + water, O: reverse of the hydrolysis of the C(=O)-O bond | -1.1 | 0.1
- ethane, CC + CC(=O)OC=C=O = CC(=O)OC(C)=C=O + methane, C: reverse of the exchange of groups with methane | -2.6 | -2.5
- CC(=C=O)OC(=O)CCl + hydrogen chloride, Cl = CC(=O)OC(C)=C=O + chlorine, ClCl: reverse of the chlorination of a saturated carbon | 22.5 | 21.6